## Enthalpies of isomers (computed, gas phase, 298.15 K, from a machine-learned potential, ±3 kJ/mol)

### C5H4F3NO3S

| isomer | enthalpy above the lowest of these (kJ/mol) |
| --- | --- |
| O=C1NC(=O)[C@@H](OC(F)(F)F)[C@@H]1S | 0 |
| CS(=O)(=O)c1cc(C(F)(F)F)on1 | 283 |

### C12H10FN3O3

| isomer | enthalpy above the lowest of these (kJ/mol) |
| --- | --- |
| CC(=O)Nc1nc2c(F)ccnc2cc1CC(=O)O | 0 |
| COc1cc2c(c(C(=O)Oc3cn[nH]c3)n1)C[C@@H]2F | 318 |